## Enthalpies of isomers of C8H16NO3P, computed (gas phase, 298.15 K, from a machine-learned potential, ±1 kJ/mol)

isomer: relative enthalpy (kJ/mol)
CO/C(CCC(=O)O)=N/CP(C)C: 0
CO/C(CCC(=O)O)=N\CP(C)C: 15